## Vibrations (computed, gas phase, harmonic)

### COCC[C@H](Br)[Si](C)(C)C, C7H17BrOSi

Frequencies (harmonic, cm-1): 31, 36, 70, 94, 110, 137, 144, 151, 155, 178, 182, 204, 211, 238, 253, 302, 320, 369, 519, 546, 628, 681, 701, 704, 740, 764, 785, 834, 864, 867, 882, 930, 1029, 1068, 1102, 1156, 1171, 1185, 1191, 1249, 1262, 1288, 1289, 1296, 1324, 1386, 1422, 1456, 1459, 1461, 1463, 1468, 1472, 1478, 1481, 1500, 1512, 1528, 2986, 2997, 3021, 3027, 3030, 3030, 3035, 3053, 3081, 3096, 3107, 3109, 3110, 3114, 3120, 3126, 3141
Zero-point energy: 6.231 eV
Entropy at 298.15 K (vibrations below 60 cm^-1 counted as 60): 525.3 J/(mol K)
Rotational constants (GHz): 0.945, 0.525, 0.403

### CC[C@H](C=O)CCCO, C7H14O2

Frequencies (harmonic, cm-1): 77, 96, 125, 172, 178, 202, 241, 257, 308, 350, 397, 454, 541, 556, 642, 736, 795, 816, 863, 918, 951, 1008, 1013, 1042, 1069, 1084, 1122, 1153, 1185, 1212, 1234, 1282, 1302, 1325, 1360, 1379, 1393, 1402, 1415, 1422, 1431, 1442, 1480, 1494, 1505, 1509, 1516, 1517, 1770, 2924, 2969, 3002, 3032, 3035, 3040, 3052, 3074, 3080, 3089, 3093, 3115, 3125, 3772
Zero-point energy: 5.588 eV
Entropy at 298.15 K (vibrations below 60 cm^-1 counted as 60): 412.1 J/(mol K)
Rotational constants (GHz): 2.185, 1.182, 0.898

### CC(C)(C)/C=C/C=C\c1ccc(N)cc1, C14H19N

Frequencies (harmonic, cm-1): 26, 30, 53, 91, 119, 165, 191, 231, 237, 278, 282, 286, 305, 318, 343, 350, 382, 408, 415, 431, 471, 498, 528, 555, 626, 643, 676, 728, 765, 784, 791, 831, 850, 856, 876, 945, 949, 959, 961, 964, 971, 981, 1021, 1033, 1045, 1049, 1090, 1107, 1145, 1198, 1206, 1229, 1243, 1263, 1306, 1308, 1317, 1330, 1339, 1356, 1396, 1400, 1425, 1443, 1467, 1485, 1491, 1494, 1509, 1510, 1525, 1556, 1621, 1650, 1657, 1673, 1697, 3023, 3025, 3030, 3099, 3102, 3106, 3107, 3109, 3110, 3111, 3140, 3160, 3167, 3170, 3184, 3185, 3197, 3566, 3669
Zero-point energy: 8.059 eV
Entropy at 298.15 K (vibrations below 60 cm^-1 counted as 60): 517.5 J/(mol K)
Rotational constants (GHz): 1.204, 0.241, 0.215

### NC(=O)c1c[nH]c(-c2ccccc2)n1, C10H9N3O

Frequencies (harmonic, cm-1): 17, 60, 91, 100, 178, 206, 220, 294, 308, 404, 420, 428, 496, 557, 560, 600, 626, 649, 667, 701, 708, 719, 767, 787, 825, 853, 931, 968, 989, 996, 1009, 1017, 1047, 1093, 1098, 1101, 1126, 1174, 1202, 1223, 1308, 1316, 1354, 1386, 1399, 1442, 1493, 1519, 1579, 1594, 1632, 1634, 1660, 1757, 3172, 3188, 3198, 3209, 3216, 3296, 3603, 3675, 3751
Zero-point energy: 4.872 eV
Entropy at 298.15 K (vibrations below 60 cm^-1 counted as 60): 449.5 J/(mol K)
Rotational constants (GHz): 2.152, 0.342, 0.296

### C#CC(O)(O)CN(C)C, C6H11NO2

Frequencies (harmonic, cm-1): 59, 102, 117, 194, 223, 244, 263, 313, 326, 378, 399, 432, 489, 512, 565, 605, 659, 670, 684, 818, 871, 947, 1030, 1070, 1080, 1096, 1128, 1153, 1200, 1242, 1313, 1326, 1350, 1386, 1446, 1468, 1473, 1492, 1499, 1507, 1516, 1524, 2178, 2966, 2968, 3018, 3084, 3093, 3114, 3131, 3166, 3463, 3594, 3817
Zero-point energy: 4.572 eV
Entropy at 298.15 K (vibrations below 60 cm^-1 counted as 60): 410.4 J/(mol K)
Rotational constants (GHz): 2.972, 1.027, 0.931

### COC(=O)c1cc(/N=C\c2ccsn2)cc([Si](C)(C)CCCF)c1, C17H21FN2O2SSi

Frequencies (harmonic, cm-1): 12, 17, 28, 40, 50, 71, 75, 84, 93, 106, 110, 116, 140, 160, 162, 174, 178, 184, 192, 204, 210, 217, 245, 250, 256, 296, 317, 349, 365, 369, 461, 477, 481, 489, 514, 532, 575, 599, 622, 667, 669, 685, 696, 701, 709, 750, 765, 769, 780, 799, 809, 816, 834, 849, 858, 863, 883, 906, 913, 914, 937, 943, 951, 976, 992, 1010, 1017, 1038, 1050, 1100, 1100, 1135, 1156, 1186, 1201, 1213, 1229, 1234, 1262, 1273, 1290, 1293, 1298, 1324, 1331, 1334, 1341, 1352, 1402, 1426, 1435, 1447, 1453, 1458, 1464, 1470, 1472, 1473, 1484, 1496, 1508, 1509, 1516, 1524, 1618, 1630, 1698, 1780, 3011, 3026, 3028, 3041, 3049, 3060, 3066, 3088, 3107, 3109, 3111, 3115, 3116, 3142, 3148, 3150, 3180, 3205, 3207, 3242, 3257
Zero-point energy: 9.593 eV
Entropy at 298.15 K (vibrations below 60 cm^-1 counted as 60): 725.0 J/(mol K)
Rotational constants (GHz): 0.218, 0.158, 0.124